Distorted molecules, computed positions (Å) and forces (kcal/mol/Å, ±0.2). Atoms in the order of the SMILES, hydrogens last

## C[C@H](Cl)N=[N+]=[N-]

Energy above the relaxed shape: 30.0 kcal/mol

atom x y z Fx Fy Fz
C1 0.968 -0.880 0.738 2.8 116.3 -47.3
C2 0.009 -0.190 -0.363 -38.3 -21.6 73.5
Cl3 0.805 0.300 -1.778 28.4 16.2 -33.4
N4 -0.708 0.941 0.336 7.6 -23.4 -3.9
N5 -1.625 1.470 -0.353 267.5 -215.0 178.5
N6 -2.270 2.096 -0.858 -249.8 217.9 -182.5
H7 1.714 -0.034 1.012 -27.8 -34.7 -4.7
H8 1.492 -1.616 0.237 21.9 -40.4 -14.5
H9 0.404 -1.161 1.567 -18.6 -14.4 27.7
H10 -0.754 -0.901 -0.706 6.2 -0.8 6.5

## NC(=O)[C@H](C[SiH3])N=O

Energy above the relaxed shape: 8.2 kcal/mol

atom x y z Fx Fy Fz
N1 -0.070 -1.395 1.964 -12.0 -66.3 18.0
C2 -0.630 -0.857 0.884 53.4 72.0 42.1
O3 -1.428 -1.365 0.206 -71.6 -53.4 -63.6
C4 -0.209 0.584 0.557 13.7 -5.9 25.7
C5 0.655 0.595 -0.685 -2.3 37.0 -1.6
Si6 -0.142 -0.069 -2.232 -4.0 -13.2 -14.1
N7 0.623 1.116 1.685 -11.7 71.1 8.3
O8 0.427 2.343 1.924 8.6 -76.6 -18.4
H9 0.638 -0.954 2.488 14.5 12.1 8.3
H10 -0.303 -2.395 2.161 8.6 36.2 -5.9
H11 -1.086 1.205 0.472 -7.3 3.1 -4.8
H12 0.911 1.666 -0.854 -3.6 -12.6 -3.3
H13 1.599 0.124 -0.497 12.5 -12.0 3.3
H14 0.664 0.426 -3.385 -2.6 -1.0 4.8
H15 -0.126 -1.561 -2.267 0.6 8.6 0.2
H16 -1.533 0.415 -2.371 3.2 0.8 1.0

## OC/C=C\C=C/OC(F)(F)F

Energy above the relaxed shape: 17.9 kcal/mol

atom x y z Fx Fy Fz
O1 -0.374 0.217 3.993 140.4 -69.9 -19.0
C2 -0.885 0.590 2.769 -41.1 22.0 -16.2
C3 -1.036 -0.511 1.770 3.8 -1.9 5.0
C4 -0.566 -0.523 0.513 0.8 0.3 -0.5
C5 0.166 0.554 -0.131 0.1 0.2 0.1
C6 0.612 0.505 -1.387 -0.1 -0.3 0.0
O7 0.383 -0.621 -2.161 0.3 0.1 -0.2
C8 0.855 -0.567 -3.422 -0.6 -0.1 -0.2
F9 0.563 -1.707 -4.013 0.2 0.2 0.2
F10 2.176 -0.390 -3.457 0.3 -0.2 0.1
F11 0.312 0.430 -4.120 -0.1 0.1 0.0
H12 0.624 -0.248 3.659 -94.8 43.0 47.8
H13 -0.381 1.458 2.341 2.8 -0.3 0.2
H14 -1.865 0.916 3.115 -11.0 7.3 -17.3
H15 -1.556 -1.389 2.132 -0.5 -0.6 0.1
H16 -0.739 -1.404 -0.091 -0.3 0.3 -0.1
H17 0.382 1.465 0.408 -0.1 -0.3 -0.1
H18 1.160 1.302 -1.865 0.0 0.1 -0.1

## N#CC/C=C\CCO

Energy above the relaxed shape: 65.5 kcal/mol

atom x y z Fx Fy Fz
N1 -2.876 2.027 0.060 37.7 -69.8 -4.7
C2 -2.338 0.986 -0.151 -56.2 104.2 -6.5
C3 -1.741 -0.225 -0.620 6.7 -11.5 -44.8
C4 -1.038 -0.767 0.573 -76.4 -25.3 7.3
C5 0.215 -1.073 0.709 7.1 -12.2 73.7
C6 1.281 -0.689 -0.131 47.3 -82.7 -157.4
C7 1.764 0.708 -0.100 143.9 -46.5 137.7
O8 0.960 1.731 -0.062 100.1 90.1 -157.9
H9 -1.038 -0.014 -1.474 -14.5 1.4 21.6
H10 -2.571 -0.842 -1.105 24.9 7.4 25.5
H11 -1.757 -0.986 1.390 16.3 -0.5 -10.5
H12 0.442 -1.504 1.696 5.8 4.8 -10.4
H13 0.894 -0.839 -1.307 15.4 5.4 58.6
H14 2.157 -1.585 -0.161 -44.0 67.5 10.2
H15 2.732 0.865 -0.606 -26.6 2.8 -20.6
H16 2.329 0.733 1.039 -22.1 -8.0 -45.1
H17 0.277 1.638 0.423 -165.3 -27.0 123.1